Distorted molecules: calculated positions (Å) and forces (kcal/mol/Å, ±0.2); atoms in the order of the SMILES, hydrogens last

N#CCCBC1CC1

Energy above the relaxed shape: 160.9 kcal/mol

18
positions, forces
N -0.510 -3.031 -0.852 127.7 226.7 -124.9
C 0.154 -1.852 -1.506 -434.6 -757.9 399.8
C 0.665 -0.970 -1.963 278.7 483.5 -255.5
C 1.542 -0.220 -0.955 20.1 22.2 6.6
B 0.823 0.473 0.256 -3.9 -1.4 0.9
C -0.679 0.480 0.502 0.3 0.6 -1.3
C -1.095 0.341 1.978 -0.1 0.3 -0.3
C -1.283 1.636 1.302 0.3 0.8 0.6
H 1.249 -1.333 -2.808 11.4 9.9 -13.9
H -0.108 -0.314 -2.365 1.3 18.0 -9.9
H 2.101 0.559 -1.487 0.5 0.9 0.1
H 2.317 -0.889 -0.567 -2.7 -2.1 -1.6
H 1.513 1.043 1.052 0.7 -0.5 -0.9
H -1.368 0.002 -0.183 0.3 -0.6 0.4
H -0.303 0.250 2.704 0.0 -0.1 0.1
H -1.959 -0.281 2.155 0.2 -0.2 -0.2
H -0.623 2.450 1.561 -0.2 0.0 0.0
H -2.285 1.925 1.024 0.1 0.0 -0.1

CC(=O)COC(=O)OCN(C)C

Energy above the relaxed shape: 125.3 kcal/mol

25
positions, forces
C 1.826 2.019 3.764 19.5 -1.4 -32.8
C 0.853 1.274 2.765 123.6 83.9 119.0
O -0.004 1.974 2.447 -123.8 30.5 -76.5
C 1.301 -0.020 2.514 53.7 -113.0 -35.7
O 0.606 -0.634 1.500 -118.5 -55.8 -79.4
C 0.593 -0.155 0.207 147.6 40.9 58.0
O 1.692 0.574 0.023 -135.7 -60.6 -32.3
O -0.361 -0.671 -0.676 60.5 25.8 146.6
C -0.109 -0.113 -1.858 -80.0 75.9 -137.9
N -1.156 -0.619 -2.776 -41.8 109.8 9.2
C -1.196 -1.975 -2.913 35.5 23.3 -151.6
C -2.572 -0.098 -2.393 31.3 -226.9 -30.5
H 2.830 2.114 3.203 -30.9 -1.5 30.7
H 1.371 2.995 3.968 7.1 -4.6 -9.5
H 1.885 1.538 4.719 14.5 -13.8 9.7
H 2.381 -0.143 2.033 -33.9 23.8 52.7
H 1.052 -0.702 3.446 23.8 32.9 -38.9
H -0.182 1.077 -2.025 2.6 -57.7 32.0
H 0.801 -0.381 -2.268 46.5 -17.0 -12.2
H -1.849 -2.390 -3.670 -10.2 15.2 -11.6
H -1.359 -2.507 -2.169 -44.5 -103.7 176.0
H -0.244 -2.291 -3.218 38.9 -12.5 -16.9
H -2.617 0.824 -2.259 -1.3 189.5 16.6
H -3.310 -0.466 -3.186 26.4 13.3 26.9
H -2.783 -0.587 -1.419 -11.0 3.7 -11.5

N#CCCC(=N)OC[C@@H]1CO1

Energy above the relaxed shape: 54.4 kcal/mol

21
positions, forces
N 0.527 3.631 -1.394 -0.8 13.6 -21.9
C 0.765 3.009 -0.460 -6.9 -26.3 35.5
C 0.978 2.214 0.797 164.7 131.1 -52.6
C 2.040 1.149 0.542 -84.0 -57.9 74.6
C 1.324 0.111 -0.250 -30.8 -93.5 -127.2
N 1.567 -0.310 -1.534 5.8 56.3 94.1
O 0.187 -0.493 0.320 60.2 79.1 57.2
C -0.605 -1.386 -0.348 85.8 -24.9 -111.1
C -1.647 -1.873 0.458 6.9 -28.1 100.6
C -2.915 -2.258 -0.052 75.7 131.7 -109.0
O -2.681 -0.947 0.628 -30.6 -16.1 -4.4
H 0.120 1.988 1.175 -114.5 -47.9 53.5
H 1.484 3.043 1.474 -25.7 -38.5 -20.8
H 2.896 1.462 0.048 34.0 15.9 -13.7
H 2.190 0.684 1.589 11.0 15.2 -38.1
H 2.367 0.268 -1.874 -13.8 -15.4 5.9
H 0.150 -2.179 -0.701 -34.6 10.9 4.8
H -1.006 -0.912 -1.262 1.7 -5.2 5.8
H -1.325 -2.333 1.452 -7.1 10.5 -31.3
H -3.083 -2.108 -1.131 1.3 -4.5 14.3
H -3.488 -2.864 0.386 -98.5 -106.0 84.0